# Enthalpies of isomers, computed (isolated molecules, 298.15 K)

## C5H9NO4S (±0.2 kcal/mol)

isomer: ΔH relative to the lowest isomer listed (kcal/mol)
- CC(=O)O[C@@H]1C[N@@]1S(C)(=O)=O: 0.0
- CC(=O)O[C@@H]1C[N@]1S(C)(=O)=O: 3.6

## C6H11BO2 (±0.19 kcal/mol)

- OB(O)[C@H]1[C@@H]2CCC[C@@H]21: 0.0
- OB(O)[C@@H]1[C@@H]2CCC[C@@H]21: 3.6

## C5H7NOS (±0.4 kcal/mol)

- CCc1csc(O)n1: 0.0
- CCc1scnc1O: 2.5
- Cc1nc(CO)cs1: 4.7
- OCCc1nccs1: 5.7
- OCCc1cscn1: 6.6
- Cc1ncc(CO)s1: 6.9
- CCOc1ccsn1: 11.1
- N#C[C@@H]1COCSC1: 21.0
- CCc1cc(S)no1: 33.6
- CCc1cc(S)on1: 35.1
- CSc1cc(C)no1: 35.3
- CSc1conc1C: 36.4

## C6H7FO4 (±0.2 kcal/mol)

- CC(=O)O[C@@H]1C[C@@H](F)C(=O)O1: 0.0
- CC(=O)O[C@@H]1C[C@H](F)C(=O)O1: 1.0

## C6H13P (±0.3 kcal/mol)

- CC/C=C/P(C)C: 0.0
- C=CCCP(C)C: 2.5
- C[C@@H]1C[C@H]1P(C)C: 5.3
- CC(C)(C)/C=C/P: 6.6
- CP(C)C1CCC1: 6.8

## C6H8O (±0.17 kcal/mol)

- CC#C/C=C(/C)O: 0.0
- CC#C/C=C(\C)O: 3.2

## C17H24O2 (±0.3 kcal/mol)

- OCc1cccc(O[C@@H]2CC[C@H]3CCCC[C@@H]3C2)c1: 0.0
- OCc1cccc(O[C@@H]2CC[C@@H]3CCCC[C@H]3C2)c1: 0.1
- OCc1cccc(O[C@@H]2CC[C@H]3CCCC[C@H]3C2)c1: 3.0
- OCc1cccc(O[C@@H]2CC[C@@H]3CCCC[C@@H]3C2)c1: 3.5

## C2H4NO2P (±0.16 kcal/mol)

- O=[N+]([O-])/C=C\P: 0.0
- O=[N+]([O-])/C=C/P: 0.5